## Computed geometry (isolated molecules, Å, at the energy minimum)

22
C7H12FNO
C -1.6792 0.8530 -0.8737
H 3.1934 -0.4790 1.6757
C 1.2406 -1.8669 0.6606
N 2.8990 -0.1324 0.7715
H 1.5725 -2.3551 1.5710
C -2.0090 1.7629 -2.0042
H -1.0405 -0.6677 1.1576
H -2.0208 -0.1732 -0.9598
H -0.6516 2.2687 0.2807
H 3.0643 0.8652 0.7641
C 1.5071 -0.3957 0.5805
C -0.9939 1.2413 0.2014
H 0.2768 -2.0691 -1.1972
H 0.4287 -3.6146 -0.1951
H -1.6681 2.7777 -1.8039
H 1.2094 -0.0188 -0.4017
C -0.6459 0.3355 1.3419
H -1.0863 0.7117 2.2643
F -3.3874 1.8042 -2.1945
C 0.6121 -2.5543 -0.2893
H -1.5733 1.4127 -2.9400
O 0.7523 0.2941 1.5901

Structure: C=C[C@H](N)OC/C=C/CF

19
C4H9BN2O3
H -0.6080 2.3008 0.5133
C 0.5539 0.1384 -1.4286
H -2.3170 0.0364 -0.8884
H 1.4750 1.1300 1.3289
C -0.4319 0.5815 -0.3313
N -0.3034 -2.0384 -2.5963
H 1.8076 -1.8662 2.7556
N -1.7559 0.8742 -0.8234
O 1.7562 0.3234 1.7793
H -1.2987 -0.1028 1.4845
H 0.6341 0.9351 -2.1676
H -1.7303 1.3124 -1.7354
H 1.5443 -0.0221 -1.0032
C 0.1002 -1.0821 -2.0877
C -0.5158 -0.4394 0.7970
B 0.8142 -0.6466 1.6336
O 0.9983 -1.8499 2.2398
H -0.8516 -1.4002 0.4016
O 0.1290 1.8154 0.1284

Structure: N#CC[C@](N)(O)CB(O)O

39
C12H24N2O
O -1.8567 0.6608 0.1307
H 3.9883 -1.3501 -0.6496
H 0.0887 -0.3333 2.5417
C 1.2438 -0.6964 -0.3962
C -0.9875 0.1898 -2.5949
H -2.5785 -0.3933 1.6789
H 1.9005 -0.1002 -1.0448
C 0.0079 -0.9569 -2.6559
C 0.4804 0.3054 0.4902
H -1.1740 2.2275 -1.9773
H -3.2577 2.4945 1.3701
C 2.1486 -1.5999 0.4554
H 2.5229 -1.0342 1.3066
H 3.9076 -2.8560 0.2609
C -0.5826 1.1870 -0.2421
C -0.3745 -0.4106 1.5592
H 0.9314 -0.6150 -3.1344
C -3.0410 2.1097 2.3635
H -1.9392 -0.1731 -2.2027
H 1.0031 1.8330 1.7275
H 2.0020 1.6689 0.4568
H 0.8656 -2.5062 -1.4700
H -0.4008 -1.7410 -3.2971
N -1.7449 1.4451 2.3411
C -1.7305 0.2739 1.4843
C -0.5343 1.3729 -1.7490
H -1.4776 1.1665 3.2756
H -0.4865 2.1803 0.2069
N 1.4847 1.1467 1.1565
H -0.4925 -1.4660 1.3222
H -1.1788 0.5465 -3.6089
H 2.9988 -2.6826 -1.2351
C 0.3504 -1.5594 -1.2989
H -3.8611 1.4418 2.6547
C 3.3243 -2.1567 -0.3368
H 1.5506 -2.4255 0.8518
H -3.0075 2.9469 3.0567
H 0.4827 1.6711 -2.0241
H -0.5759 -1.8117 -0.7739

Structure: CC[C@H]1CCCC[C@H]2O[C@H](NC)C[C@@]12N